Tautomeric equilibria, computed (isolated molecules, 298.15 K, ±0.5 kcal/mol):

{"tautomer_a": "C=CC1CN(C(C)=O)CCO1", "tautomer_b": "C=CC1CN(C(=C)O)CCO1", "delta_h_a_to_b_kcal_per_mol": 23.9, "delta_g_a_to_b_kcal_per_mol": 24.5, "b_at_equilibrium": "<1"}